Proton affinities of C=CC1CCOCS1, computed (gas phase, 298.15 K, ±0.5 kcal/mol)

ion formed: atom; proton affinity (kcal/mol)
- C=CC1CCOC[SH+]1: S; 202.4
- C=CC1CC[OH+]CS1: O; 193.9